Isomers, computed (gas phase, 298.15 K)

C7H6O2 (±0.008 eV):

| isomer | ΔH relative to the lowest isomer listed (eV) |
| --- | --- |
| C#CC(=O)/C(O)=C/C=C | 0.000 |
| C#CC(=O)/C(O)=C\C=C | 0.210 |

C8H11NO (±0.02 eV):

| isomer | ΔH relative to the lowest isomer listed (eV) |
| --- | --- |
| CC(C)c1cc[nH]c(=O)c1 | 0.000 |
| Cc1cccnc1CCO | 0.391 |
| C=CC[C@@H](C#N)CC(C)=O | 1.181 |

C6H11F3NP (±0.009 eV):

| isomer | ΔH relative to the lowest isomer listed (eV) |
| --- | --- |
| C/N=C(\CP(C)C)C(F)(F)F | 0.000 |
| C/N=C(/CP(C)C)C(F)(F)F | 0.071 |

C16H28O (±0.03 eV):

| isomer | ΔH relative to the lowest isomer listed (eV) |
| --- | --- |
| C1CCC(OCC2C[C@@H]3CCCC[C@H]3C2)CC1 | 0.000 |
| C1CCC[C@@H]2[C@H](CC1)COCC[C@@H]1CCC[C@H]12 | 0.993 |

C14H12Cl2F3NO2S2 (±0.015 eV):

| isomer | ΔH relative to the lowest isomer listed (eV) |
| --- | --- |
| O=C(O)[C@@]1(Cl)S[C@@H](/N=C/c2cc(C(F)(F)F)ccc2S)CC[C@@H]1Cl | 0.000 |
| O=C(O)[C@@]1(Cl)S[C@H](/N=C/c2cc(C(F)(F)F)ccc2S)CC[C@@H]1Cl | 0.025 |
| O=C(O)[C@@]1(Cl)S[C@@H](/N=C\c2cc(C(F)(F)F)ccc2S)CC[C@@H]1Cl | 0.215 |
| O=C(O)[C@@]1(Cl)S[C@@H](/N=C\c2cc(C(F)(F)F)ccc2S)CC[C@H]1Cl | 0.263 |

C5H4ClFN2O (±0.02 eV):

| isomer | ΔH relative to the lowest isomer listed (eV) |
| --- | --- |
| F[C@@H](Cl)Oc1cnccn1 | 0.000 |
| COc1ncc(F)c(Cl)n1 | 0.025 |
| ONc1ncc(F)cc1Cl | 1.231 |

C7H9N3O4S2 (±0.03 eV):

| isomer | ΔH relative to the lowest isomer listed (eV) |
| --- | --- |
| Cc1nsc(C(=O)O[C@@H](S)C(=O)NCO)n1 | 0.000 |
| CC/C=C/CS(=O)(=O)c1nc([N+](=O)[O-])ns1 | 4.724 |

C8H15NO2 (±0.009 eV):

| isomer | ΔH relative to the lowest isomer listed (eV) |
| --- | --- |
| CCO[C@@H]1C[C@@H](C(C)=O)CN1 | 0.000 |
| CCO[C@@H]1C[C@H](C(C)=O)CN1 | 0.041 |